# Computed enthalpies of isomers (gas phase, 298.15 K)

## C4H11NOSi (±0.007 eV)

isomer,enthalpy above the lowest of these (eV)
OCCC/N=C\[SiH3],0.092
OCCC/N=C/[SiH3],0.000

## C6H9BrO3S (±0.02 eV)

isomer,enthalpy above the lowest of these (eV)
C=C[C@@H](OC(=O)CBr)[S@](C)=O,0.478
CS(=O)(=O)C/C=C\C(=O)CBr,0.037
CS(=O)(=O)CC(=O)/C=C/CBr,0.000

## C8H17NO2Si (±0.01 eV)

isomer,enthalpy above the lowest of these (eV)
CN(/C=C\C(=O)O)C[Si](C)(C)C,0.195
CN(/C=C/C(=O)O)C[Si](C)(C)C,0.000